Calculated enthalpies of homolysis (gas phase, 298.15 K, ±2 kJ/mol)

NC(O)C(=O)NCc1ccccc1

bond	radicals formed	enthalpy of homolysis (kJ/mol)
C-N	amino radical, [NH2] + O=C([CH]O)NCc1ccccc1	335.8
C-H	NC(O)C(=O)N[CH]c1ccccc1 + hydrogen atom, [H]	344.8
C-H	N[C](O)C(=O)NCc1ccccc1 + hydrogen atom, [H]	358.9
C-N	[NH]C(=O)C(N)O + benzyl radical, [CH2]c1ccccc1	368.1
C-C	N[CH]O + O=[C]NCc1ccccc1	368.4
C-O	N[CH]C(=O)NCc1ccccc1 + hydroxyl radical, [OH]	378.0
C-C	[CH2]NC(=O)C(N)O + phenyl radical, [c]1ccccc1	402.2
N-H	[NH]C(O)C(=O)NCc1ccccc1 + hydrogen atom, [H]	430.7
C-N	NC(O)[C]=O + [NH]Cc1ccccc1	435.4
O-H	NC([O])C(=O)NCc1ccccc1 + hydrogen atom, [H]	454.6
N-H	NC(O)C(=O)[N]Cc1ccccc1 + hydrogen atom, [H]	464.8
C-H	NC(O)C(=O)NCc1[c]cccc1 + hydrogen atom, [H]	470.8
C-H	NC(O)C(=O)NCc1c[c]ccc1 + hydrogen atom, [H]	471.3
C-H	NC(O)C(=O)NCc1cc[c]cc1 + hydrogen atom, [H]	472.2

NC(S)C(=O)NCBr

bond	radicals formed	enthalpy of homolysis (kJ/mol)
C-S	N[CH]C(=O)NCBr + sulfanyl radical, [SH]	258.2
C-Br	[CH2]NC(=O)C(N)S + bromine atom, [Br]	266.6
C-N	amino radical, [NH2] + O=C([CH]S)NCBr	314.2
C-H	N[C](S)C(=O)NCBr + hydrogen atom, [H]	329.2
C-C	N[CH]S + O=[C]NCBr	336.5
S-H	NC([S])C(=O)NCBr + hydrogen atom, [H]	371.8
C-H	NC(S)C(=O)N[CH]Br + hydrogen atom, [H]	399.4
C-N	[NH]C(=O)C(N)S + [CH2]Br	412.2
C-N	NC(S)[C]=O + [NH]CBr	414.7
N-H	[NH]C(S)C(=O)NCBr + hydrogen atom, [H]	420.5
N-H	NC(S)C(=O)[N]CBr + hydrogen atom, [H]	471.5

NC(S)C(=O)NCC(=O)O

bond	radicals formed	enthalpy of homolysis (kJ/mol)
C-S	N[CH]C(=O)NCC(=O)O + sulfanyl radical, [SH]	259.8
C-N	amino radical, [NH2] + O=C(O)CNC(=O)[CH]S	312.2
C-C	N[CH]S + O=[C]NCC(=O)O	333.0
C-H	N[C](S)C(=O)NCC(=O)O + hydrogen atom, [H]	333.1
C-H	NC(S)C(=O)N[CH]C(=O)O + hydrogen atom, [H]	352.2
C-C	[CH2]NC(=O)C(N)S + O=[C]O	356.9
S-H	NC([S])C(=O)NCC(=O)O + hydrogen atom, [H]	372.5
C-N	[NH]C(=O)C(N)S + [CH2]C(=O)O	395.4
C-N	NC(S)[C]=O + [NH]CC(=O)O	416.3
N-H	[NH]C(S)C(=O)NCC(=O)O + hydrogen atom, [H]	421.6
C-O	NC(S)C(=O)NC[C]=O + hydroxyl radical, [OH]	460.5
O-H	NC(S)C(=O)NCC([O])=O + hydrogen atom, [H]	465.1
N-H	NC(S)C(=O)[N]CC(=O)O + hydrogen atom, [H]	469.6

NC(S)C(=O)NCC(F)(F)F

bond	radicals formed	enthalpy of homolysis (kJ/mol)
C-S	N[CH]C(=O)NCC(F)(F)F + sulfanyl radical, [SH]	260.9
C-N	amino radical, [NH2] + O=C([CH]S)NCC(F)(F)F	310.0
C-H	N[C](S)C(=O)NCC(F)(F)F + hydrogen atom, [H]	332.2
C-C	N[CH]S + O=[C]NCC(F)(F)F	336.3
S-H	NC([S])C(=O)NCC(F)(F)F + hydrogen atom, [H]	373.3
C-C	[CH2]NC(=O)C(N)S + F[C](F)F	385.9
C-H	NC(S)C(=O)N[CH]C(F)(F)F + hydrogen atom, [H]	395.9
C-N	[NH]C(=O)C(N)S + [CH2]C(F)(F)F	417.6
C-N	NC(S)[C]=O + [NH]CC(F)(F)F	419.2
N-H	[NH]C(S)C(=O)NCC(F)(F)F + hydrogen atom, [H]	427.8
N-H	NC(S)C(=O)[N]CC(F)(F)F + hydrogen atom, [H]	466.2
C-F	NC(S)C(=O)NC[C](F)F + fluorine atom, [F]	534.6

NC(S)C(=O)NCC=O

bond	radicals formed	enthalpy of homolysis (kJ/mol)
C-S	N[CH]C(=O)NCC=O + sulfanyl radical, [SH]	259.3
C-N	amino radical, [NH2] + O=CCNC(=O)[CH]S	307.0
C-C	[CH2]NC(=O)C(N)S + formyl radical, [CH]=O	321.4
C-H	N[C](S)C(=O)NCC=O + hydrogen atom, [H]	332.7
C-C	N[CH]S + O=[C]NCC=O	332.8
C-H	NC(S)C(=O)N[CH]C=O + hydrogen atom, [H]	336.6
S-H	NC([S])C(=O)NCC=O + hydrogen atom, [H]	372.3
C-H	NC(S)C(=O)NC[C]=O + hydrogen atom, [H]	379.8
C-N	[NH]C(=O)C(N)S + [CH2]C=O	385.2
C-N	NC(S)[C]=O + [NH]CC=O	418.6
N-H	[NH]C(S)C(=O)NCC=O + hydrogen atom, [H]	425.5
N-H	NC(S)C(=O)[N]CC=O + hydrogen atom, [H]	469.2

NC(S)C(=O)NCCl

bond	radicals formed	enthalpy of homolysis (kJ/mol)
C-S	N[CH]C(=O)NCCl + sulfanyl radical, [SH]	244.2
C-N	amino radical, [NH2] + O=C([CH]S)NCCl	307.8
C-Cl	[CH2]NC(=O)C(N)S + chlorine atom, [Cl]	324.5
C-H	N[C](S)C(=O)NCCl + hydrogen atom, [H]	330.3
C-C	N[CH]S + O=[C]NCCl	335.9
S-H	NC([S])C(=O)NCCl + hydrogen atom, [H]	373.3
C-H	NC(S)C(=O)N[CH]Cl + hydrogen atom, [H]	395.3
C-N	[NH]C(=O)C(N)S + [CH2]Cl	407.7
C-N	NC(S)[C]=O + [NH]CCl	413.5
N-H	[NH]C(S)C(=O)NCCl + hydrogen atom, [H]	428.2
N-H	NC(S)C(=O)[N]CCl + hydrogen atom, [H]	464.4